# Calculated enthalpies of homolysis of CC(O)C(=O)OCO (isolated molecules, 298.15 K, ±1.9 kJ/mol)

{"bond": "C-C", "radicals_formed": "[CH3] + O=C([CH]O)OCO", "enthalpy_of_homolysis_kj_per_mol": 318}
{"bond": "C-H", "radicals_formed": "C[C](O)C(=O)OCO + [H]", "enthalpy_of_homolysis_kj_per_mol": 341}
{"bond": "C-O", "radicals_formed": "C[CH]C(=O)OCO + [OH]", "enthalpy_of_homolysis_kj_per_mol": 372}
{"bond": "C-C", "radicals_formed": "C[CH]O + O=[C]OCO", "enthalpy_of_homolysis_kj_per_mol": 380}
{"bond": "C-O", "radicals_formed": "CC(O)C([O])=O + [CH2]O", "enthalpy_of_homolysis_kj_per_mol": 398}
{"bond": "C-H", "radicals_formed": "CC(O)C(=O)O[CH]O + [H]", "enthalpy_of_homolysis_kj_per_mol": 412}
{"bond": "C-O", "radicals_formed": "CC(O)[C]=O + [O]CO", "enthalpy_of_homolysis_kj_per_mol": 418}
{"bond": "C-O", "radicals_formed": "[CH2]OC(=O)C(C)O + [OH]", "enthalpy_of_homolysis_kj_per_mol": 422}
{"bond": "C-H", "radicals_formed": "[CH2]C(O)C(=O)OCO + [H]", "enthalpy_of_homolysis_kj_per_mol": 431}
{"bond": "O-H", "radicals_formed": "CC(O)C(=O)OC[O] + [H]", "enthalpy_of_homolysis_kj_per_mol": 450}
{"bond": "O-H", "radicals_formed": "CC([O])C(=O)OCO + [H]", "enthalpy_of_homolysis_kj_per_mol": 460}